Enthalpies of isomers (calculated, gas phase, 298.15 K, ±0.3 kcal/mol):

C14H15FO2

{"isomer": "C=CO[C@@H](/C=C\\CC(C)=O)c1ccc(F)cc1", "delta_h_relative_to_the_lowest_isomer_listed_kcal_per_mol": 0.8}
{"isomer": "C=CO[C@@H](/C=C/CC(C)=O)c1ccc(F)cc1", "delta_h_relative_to_the_lowest_isomer_listed_kcal_per_mol": 0.0}

C4H8F2OS2

{"isomer": "C[S@@](=O)CSCC(F)F", "delta_h_relative_to_the_lowest_isomer_listed_kcal_per_mol": 7.3}
{"isomer": "COCSSCC(F)F", "delta_h_relative_to_the_lowest_isomer_listed_kcal_per_mol": 0.0}

C13H16ClNO

{"isomer": "C=C[C@@H](OC/C=C/CCl)c1ccc(N)cc1", "delta_h_relative_to_the_lowest_isomer_listed_kcal_per_mol": 0.4}
{"isomer": "C=C[C@@H](OC/C=C\\CCl)c1ccc(N)cc1", "delta_h_relative_to_the_lowest_isomer_listed_kcal_per_mol": 0.0}